Bonds broken and formed, computed (isolated molecules, 298.15 K, bond dissociation enthalpies in kcal/mol, ±0.5 kcal/mol)

COCC(F)Cc1ccc(C)cc1 + hydrogen chloride, Cl -> chloromethane, CCl + Cc1ccc(CC(F)CO)cc1: ΔH -3.4 kcal/mol
  broken: C-O in COCC(F)Cc1ccc(C)cc1 84.2, Cl-H in hydrogen chloride, Cl 103.0
  formed: C-Cl in chloromethane, CCl 83.6, O-H in Cc1ccc(CC(F)CO)cc1 107.0

C#Cc1ncccc1N + hydrogen chloride, Cl -> Nc1cccnc1Cl + acetylene, C#C: ΔH 10.6 kcal/mol
  broken: C-C in C#Cc1ncccc1N 134.4, Cl-H in hydrogen chloride, Cl 103.0
  formed: C-Cl in Nc1cccnc1Cl 93.6, C-H in acetylene, C#C 133.2